Computed enthalpies of isomers (gas phase, 298.15 K, from a machine-learned potential, ±0.3 kcal/mol)

C14H17NO

isomer	relative enthalpy (kcal/mol)
CC(=O)N/C=C/[C@H]1C[C@H]1c1ccc(C)cc1	2.5
CC(=O)N/C=C/[C@H]1C[C@@H]1c1ccc(C)cc1	2.0
CC(=O)N/C=C\[C@H]1C[C@@H]1c1ccc(C)cc1	0.0

C9H12O2SSi

isomer	relative enthalpy (kcal/mol)
CS(=O)(=O)/C=C\c1cccc([SiH3])c1	4.4
CS(=O)(=O)/C=C/c1cccc([SiH3])c1	0.0

C9H16O

isomer	relative enthalpy (kcal/mol)
C=C[C@@H]1CC[C@@H](OC)CC1	19.9
C=C[C@H]1CO[C@@H](C(C)C)C1	19.0
CC(C)(C)C/C=C/CC=O	15.5
O=CC1CCCCCCC1	10.4
CC(=O)C1CCCCCC1	0.0